**Conformers (calculated, gas phase, atoms numbered as in the SMILES, hydrogens last, from a machine-learned potential, ±0.1 kcal/mol)**

**CC(=O)CCNC(=O)Cc1ccc(Cl)cc1**

| conformer | shape | energy above the lowest (kcal/mol) |
| --- | --- | --- |
| 1 | C1-C2-C4-C5 -167°; C2-C4-C5-N6 59°; C4-C5-N6-C7 71°; C5-N6-C7-O8 18°; N6-C7-C9-C10 85° | 0.00 |
| 2 | C1-C2-C4-C5 175°; C2-C4-C5-N6 -62°; C4-C5-N6-C7 -76°; C5-N6-C7-O8 -6°; N6-C7-C9-C10 9° | 1.18 |
| 3 | C1-C2-C4-C5 178°; C2-C4-C5-N6 -63°; C4-C5-N6-C7 -87°; C5-N6-C7-O8 -4°; N6-C7-C9-C10 98° | 1.87 |
| 4 | C1-C2-C4-C5 91°; C2-C4-C5-N6 63°; C4-C5-N6-C7 75°; C5-N6-C7-O8 10°; N6-C7-C9-C10 8° | 3.14 |

**CC(C)(C)[C@@H]1CCN[C@@H]2C[C@@H](C(=O)Nc3ccnnn3)CC[C@@H]12**

| conformer | shape | energy above the lowest (kcal/mol) |
| --- | --- | --- |
| 1 | C1-C2-C5-C6 -152°; C10-C11-C12-O13 123°; C11-C12-N14-C15 180°; C12-N14-C15-C16 -3°; C2 on C5 equatorial; C10 on C9 equatorial; C22 on C23 equatorial; N8 on C9 equatorial; C12 on C11 axial; C5 on C23 equatorial | 0.00 |
| 2 | C1-C2-C5-C6 61°; C10-C11-C12-O13 128°; C11-C12-N14-C15 180°; C12-N14-C15-C16 2° | 4.08 |
| 3 | C1-C2-C5-C6 82°; C10-C11-C12-O13 36°; C11-C12-N14-C15 -174°; C12-N14-C15-C16 -3° | 4.33 |
| 4 | C1-C2-C5-C6 -155°; C10-C11-C12-O13 108°; C11-C12-N14-C15 176°; C12-N14-C15-C16 3° | 5.51 |
| 5 | C1-C2-C5-C6 81°; C10-C11-C12-O13 -98°; C11-C12-N14-C15 -178°; C12-N14-C15-C16 0° | 5.98 |

**CC(C)(C)[C@@H]1CCN[C@@H]2C[C@H](C(=O)Nc3ccnnn3)CC[C@@H]12**

| conformer | shape | energy above the lowest (kcal/mol) |
| --- | --- | --- |
| 1 | C1-C2-C5-C6 -35°; C10-C11-C12-O13 -91°; C11-C12-N14-C15 -175°; C12-N14-C15-C16 -1°; C2 on C5 equatorial; C10 on C9 equatorial; C22 on C23 equatorial; N8 on C9 equatorial; C12 on C11 equatorial; C5 on C23 equatorial | 0.00 |
| 2 | C1-C2-C5-C6 85°; C10-C11-C12-O13 -18°; C11-C12-N14-C15 176°; C12-N14-C15-C16 5°; C2 on C5 equatorial; C10 on C9 equatorial; C22 on C23 equatorial; N8 on C9 equatorial; C12 on C11 equatorial; C5 on C23 equatorial | 0.15 |
| 3 | C1-C2-C5-C6 -153°; C10-C11-C12-O13 159°; C11-C12-N14-C15 -177°; C12-N14-C15-C16 -2°; C2 on C5 equatorial; C10 on C9 equatorial; C22 on C23 equatorial; N8 on C9 equatorial; C12 on C11 equatorial; C5 on C23 equatorial | 0.58 |
| 4 | C1-C2-C5-C6 -36°; C10-C11-C12-O13 114°; C11-C12-N14-C15 180°; C12-N14-C15-C16 1°; C2 on C5 equatorial; C10 on C9 equatorial; C22 on C23 equatorial; N8 on C9 equatorial; C12 on C11 equatorial; C5 on C23 equatorial | 0.70 |

**CC(C)(C)[C@@H]1CCN[C@H]2C[C@@H](C(=O)Nc3ccnnn3)CC[C@@H]21**

| conformer | shape | energy above the lowest (kcal/mol) |
| --- | --- | --- |
| 1 | C1-C2-C5-C6 -35°; C10-C11-C12-O13 33°; C11-C12-N14-C15 -174°; C12-N14-C15-C16 -4°; C2 on C5 axial; C10 on C9 equatorial; C22 on C23 equatorial; N8 on C9 equatorial; C12 on C11 equatorial; C5 on C23 equatorial | 0.00 |
| 2 | C1-C2-C5-C6 -65°; C10-C11-C12-O13 94°; C11-C12-N14-C15 174°; C12-N14-C15-C16 4° | 2.30 |
| 3 | C1-C2-C5-C6 179°; C10-C11-C12-O13 27°; C11-C12-N14-C15 -176°; C12-N14-C15-C16 -2° | 2.55 |
| 4 | C1-C2-C5-C6 54°; C10-C11-C12-O13 -174°; C11-C12-N14-C15 -180°; C12-N14-C15-C16 -2° | 3.14 |
| 5 | C1-C2-C5-C6 -65°; C10-C11-C12-O13 -138°; C11-C12-N14-C15 177°; C12-N14-C15-C16 0° | 3.22 |

**CCO[C@@H]1NC[C@@](NCn2ncnn2)([N+](=O)[O-])C[C@H]1O**

| conformer | shape | energy above the lowest (kcal/mol) |
| --- | --- | --- |
| 1 | C1-C2-O3-C4 179°; C2-O3-C4-N5 -66°; C6-C7-N8-C9 43°; C7-N8-C9-N10 59°; N8-C9-N10-N11 65°; O3 on C4 axial; N8 on C7 equatorial; N15 on C7 axial; O20 on C19 axial | 0.00 |
| 2 | C1-C2-O3-C4 104°; C2-O3-C4-N5 -70°; C6-C7-N8-C9 -170°; C7-N8-C9-N10 -66°; N8-C9-N10-N11 82°; O3 on C4 axial; N8 on C7 equatorial; N15 on C7 axial; O20 on C19 axial; hydrogen bond O20-H···O17 1.83 Å | 0.86 |
| 3 | C1-C2-O3-C4 -75°; C2-O3-C4-N5 -65°; C6-C7-N8-C9 -176°; C7-N8-C9-N10 112°; N8-C9-N10-N11 -83°; O3 on C4 axial; N8 on C7 equatorial; N15 on C7 axial; O20 on C19 axial | 1.54 |
| 4 | C1-C2-O3-C4 -168°; C2-O3-C4-N5 63°; C6-C7-N8-C9 -165°; C7-N8-C9-N10 79°; N8-C9-N10-N11 -112°; O3 on C4 equatorial; N8 on C7 axial; N15 on C7 equatorial; O20 on C19 equatorial | 2.01 |
| 5 | C1-C2-O3-C4 -77°; C2-O3-C4-N5 -66°; C6-C7-N8-C9 179°; C7-N8-C9-N10 159°; N8-C9-N10-N11 73°; O3 on C4 axial; N8 on C7 equatorial; N15 on C7 axial; O20 on C19 axial | 2.05 |

**CCO[C@@H]1NC[C@](NCn2ncnn2)([N+](=O)[O-])C[C@@H]1O**

| conformer | shape | energy above the lowest (kcal/mol) |
| --- | --- | --- |
| 1 | C1-C2-O3-C4 108°; C2-O3-C4-N5 -63°; C6-C7-N8-C9 -48°; C7-N8-C9-N10 -67°; N8-C9-N10-N11 95°; O3 on C4 equatorial; N8 on C7 equatorial; N15 on C7 axial; O20 on C19 axial; hydrogen bond N5-H···O16 2.26 Å | 0.00 |
| 2 | C1-C2-O3-C4 -79°; C2-O3-C4-N5 -67°; C6-C7-N8-C9 -63°; C7-N8-C9-N10 102°; N8-C9-N10-N11 73°; O3 on C4 equatorial; N8 on C7 equatorial; N15 on C7 axial; O20 on C19 axial | 0.15 |
| 3 | C1-C2-O3-C4 113°; C2-O3-C4-N5 -63°; C6-C7-N8-C9 -63°; C7-N8-C9-N10 115°; N8-C9-N10-N11 -78°; O3 on C4 equatorial; N8 on C7 equatorial; N15 on C7 axial; O20 on C19 axial | 0.63 |
| 4 | C1-C2-O3-C4 -179°; C2-O3-C4-N5 -150°; C6-C7-N8-C9 158°; C7-N8-C9-N10 -74°; N8-C9-N10-N11 135°; O3 on C4 equatorial; N8 on C7 equatorial; N15 on C7 axial; O20 on C19 axial; hydrogen bond O20-H···O3 2.20 Å | 3.57 |
| 5 | C1-C2-O3-C4 -73°; C2-O3-C4-N5 -61°; C6-C7-N8-C9 173°; C7-N8-C9-N10 -124°; N8-C9-N10-N11 74°; hydrogen bond O20-H···O3 2.03 Å | 3.67 |